Calculated deprotonation enthalpies (isolated molecules, 298.15 K, ±0.6 kcal/mol)

**CC(=O)Oc1cnc(C(C)C)cn1**

| ion formed | atom | deprotonation enthalpy (kcal/mol) |
| --- | --- | --- |
| [CH2-]C(=O)Oc1cnc(C(C)C)cn1 | C | 356.1 |

**CC(=O)Oc1cnc(C(F)(F)F)cn1**

| ion formed | atom | deprotonation enthalpy (kcal/mol) |
| --- | --- | --- |
| [CH2-]C(=O)Oc1cnc(C(F)(F)F)cn1 | C | 347.0 |

**CC(=O)Oc1cnc(C(N)=O)cn1**

| ion formed | atom | deprotonation enthalpy (kcal/mol) |
| --- | --- | --- |
| [CH2-]C(=O)Oc1cnc(C(N)=O)cn1 | C | 349.0 |
| CC(=O)Oc1cnc(C([NH-])=O)cn1 | N | 354.5 |

**CC(=O)Oc1cnc(C2CC2)cn1**

| ion formed | atom | deprotonation enthalpy (kcal/mol) |
| --- | --- | --- |
| [CH2-]C(=O)Oc1cnc(C2CC2)cn1 | C | 356.5 |

**CC(=O)Oc1cnc(C=O)cn1**

| ion formed | atom | deprotonation enthalpy (kcal/mol) |
| --- | --- | --- |
| [CH2-]C(=O)Oc1cnc(C=O)cn1 | C | 346.8 |

**CC(=O)Oc1cnc(Cl)cn1**

| ion formed | atom | deprotonation enthalpy (kcal/mol) |
| --- | --- | --- |
| [CH2-]C(=O)Oc1cnc(Cl)cn1 | C | 350.9 |

**CC(=O)Oc1cnc(F)cn1**

| ion formed | atom | deprotonation enthalpy (kcal/mol) |
| --- | --- | --- |
| [CH2-]C(=O)Oc1cnc(F)cn1 | C | 352.7 |